## Bonds broken and formed (computed, isolated molecules, 298.15 K, bond dissociation enthalpies in kJ/mol, machine-learned potential, ±2 kJ/mol)

NC(C(=O)NCBr)[N+](=O)[O-] + CCl -> CBr + NC(C(=O)NCCl)[N+](=O)[O-]; broken Br-C in NC(C(=O)NCBr)[N+](=O)[O-] 266.3, C-Cl in CCl 349.7; formed Br-C in CBr 293.5, C-Cl in NC(C(=O)NCCl)[N+](=O)[O-] 321.8; ΔH 616.0 - 615.3 = 0.7 kJ/mol